**Conformers (computed, isolated molecules, atoms numbered as in the SMILES, hydrogens last, from a machine-learned potential, ±0.1 kcal/mol)**

CC(C)[C@H]1O[C@H]2[C@@H](CCC[C@@H]2N)C[C@@H]1F

{"conformer": "1", "shape": "C1-C2-C4-O5 60°; C10-C11-N12-H33 -55°", "relative_energy_kcal_per_mol": 0.00}
{"conformer": "2", "shape": "C1-C2-C4-O5 60°; C10-C11-N12-H33 64°", "relative_energy_kcal_per_mol": 0.56}
{"conformer": "3", "shape": "C1-C2-C4-O5 -56°; C10-C11-N12-H33 -170°", "relative_energy_kcal_per_mol": 0.73}
{"conformer": "4", "shape": "C1-C2-C4-O5 -177°; C10-C11-N12-H33 63°", "relative_energy_kcal_per_mol": 1.52}
{"conformer": "5", "shape": "C1-C2-C4-O5 -74°; C10-C11-N12-H33 -59°", "relative_energy_kcal_per_mol": 1.87}

CC(C)[C@H]1O[C@H]2C[C@@H](C(N)=O)N[C@]21[Si](C)(C)C

{"conformer": "1", "shape": "C1-C2-C4-O5 62°; C7-C8-C9-N10 152°; C8-C9-N10-H30 -20°; N12-C13-Si14-C15 177°", "relative_energy_kcal_per_mol": 0.00}
{"conformer": "2", "shape": "C1-C2-C4-O5 59°; C7-C8-C9-N10 99°; C8-C9-N10-H30 -176°; N12-C13-Si14-C15 -55°", "relative_energy_kcal_per_mol": 0.40}
{"conformer": "3", "shape": "C1-C2-C4-O5 -177°; C7-C8-C9-N10 -92°; C8-C9-N10-H30 -11°; N12-C13-Si14-C15 64°; hydrogen bond N12-H···O11 2.22 Å", "relative_energy_kcal_per_mol": 2.44}
{"conformer": "4", "shape": "C1-C2-C4-O5 -175°; C7-C8-C9-N10 149°; C8-C9-N10-H30 173°; N12-C13-Si14-C15 67°", "relative_energy_kcal_per_mol": 3.12}

CC(C)[C@H]1O[C@H]2C[C@@H](C(N)=O)N[C@@]21[Si](C)(C)C

{"conformer": "1", "shape": "C1-C2-C4-O5 53°; C7-C8-C9-N10 -44°; C8-C9-N10-H30 -177°; N12-C13-Si14-C15 -80°; hydrogen bond N12-H···O11 2.20 Å", "relative_energy_kcal_per_mol": 0.00}
{"conformer": "2", "shape": "C1-C2-C4-O5 176°; C7-C8-C9-N10 167°; C8-C9-N10-H30 16°; N12-C13-Si14-C15 30°", "relative_energy_kcal_per_mol": 1.31}